Bond lengths and angles of CC/C=C(/Cl)C1CC1, computed (gas phase, atoms numbered as in the SMILES, hydrogens last)

{"bond": "C1-C2", "length_angstrom": 1.527}
{"bond": "C2-C3", "length_angstrom": 1.497}
{"bond": "C3=C4", "length_angstrom": 1.334}
{"bond": "C4-Cl5", "length_angstrom": 1.752}
{"bond": "C4-C6", "length_angstrom": 1.480}
{"bond": "C6-C7", "length_angstrom": 1.506}
{"bond": "C7-C8", "length_angstrom": 1.500}
{"bond": "C8-C6", "length_angstrom": 1.504}

{"angle": "C1-C2-C3", "value_degrees": 112.0}
{"angle": "C2-C3-C4", "value_degrees": 125.5}
{"angle": "C3-C4-Cl5", "value_degrees": 118.3}
{"angle": "C3-C4-C6", "value_degrees": 128.1}
{"angle": "Cl5-C4-C6", "value_degrees": 113.6}
{"angle": "C4-C6-C7", "value_degrees": 120.5}
{"angle": "C4-C6-C8", "value_degrees": 118.9}
{"angle": "C7-C6-C8", "value_degrees": 59.8}
{"angle": "C6-C7-C8", "value_degrees": 60.0}
{"angle": "C7-C8-C6", "value_degrees": 60.2}